Bond lengths and angles, calculated (isolated molecules, atoms numbered as in the SMILES, hydrogens last):

C#CCc1cc(-c2ccc(N)cc2)[nH]n1:

| bond | length (Å) |
| --- | --- |
| C1#C2 | 1.205 |
| C2-C3 | 1.462 |
| C3-C4 | 1.500 |
| C4:C5 | 1.408 |
| C5:C6 | 1.382 |
| C6-C7 | 1.461 |
| C7:C8 | 1.396 |
| C8:C9 | 1.387 |
| C9:C10 | 1.396 |
| C10-N11 | 1.394 |
| C10:C12 | 1.397 |
| C12:C13 | 1.385 |
| C6:N14 | 1.355 |
| N14:N15 | 1.347 |
| N15:C4 | 1.329 |
| C13:C7 | 1.397 |

| angle | value (degrees) |
| --- | --- |
| C1-C2-C3 | 179.1 |
| C2-C3-C4 | 112.8 |
| C3-C4-C5 | 128.7 |
| C3-C4-N15 | 119.5 |
| C5-C4-N15 | 111.7 |
| C4-C5-C6 | 105.0 |
| C5-C6-C7 | 131.7 |
| C5-C6-N14 | 105.5 |
| C7-C6-N14 | 122.8 |
| C6-C7-C8 | 121.7 |
| C6-C7-C13 | 120.3 |
| C8-C7-C13 | 118.0 |
| C7-C8-C9 | 121.1 |
| C8-C9-C10 | 120.5 |

C#CCc1cc(-c2ccncc2)[nH]n1:

| bond | length (Å) |
| --- | --- |
| C1#C2 | 1.205 |
| C2-C3 | 1.461 |
| C3-C4 | 1.501 |
| C4:C5 | 1.406 |
| C5:C6 | 1.383 |
| C6-C7 | 1.459 |
| C7:C8 | 1.395 |
| C8:C9 | 1.387 |
| C9:N10 | 1.336 |
| N10:C11 | 1.334 |
| C11:C12 | 1.389 |
| C6:N13 | 1.355 |
| N13:N14 | 1.343 |
| N14:C4 | 1.331 |
| C12:C7 | 1.395 |

| angle | value (degrees) |
| --- | --- |
| C1-C2-C3 | 179.1 |
| C2-C3-C4 | 112.7 |
| C3-C4-C5 | 128.8 |
| C3-C4-N14 | 119.6 |
| C5-C4-N14 | 111.6 |
| C4-C5-C6 | 105.0 |
| C5-C6-C7 | 131.3 |
| C5-C6-N13 | 105.6 |
| C7-C6-N13 | 123.1 |
| C6-C7-C8 | 120.5 |
| C6-C7-C12 | 122.3 |
| C8-C7-C12 | 117.2 |
| C7-C8-C9 | 119.1 |
| C8-C9-N10 | 124.0 |

C#CCc1cc(Br)[nH]n1:

| bond | length (Å) |
| --- | --- |
| C1#C2 | 1.205 |
| C2-C3 | 1.462 |
| C3-C4 | 1.499 |
| C4:C5 | 1.411 |
| C5:C6 | 1.373 |
| C6-Br7 | 1.858 |
| C6:N8 | 1.348 |
| N8:N9 | 1.347 |
| N9:C4 | 1.329 |

| angle | value (degrees) |
| --- | --- |
| C1-C2-C3 | 179.1 |
| C2-C3-C4 | 112.7 |
| C3-C4-C5 | 128.3 |
| C3-C4-N9 | 119.7 |
| C5-C4-N9 | 112.0 |
| C4-C5-C6 | 103.7 |
| C5-C6-Br7 | 131.0 |
| C5-C6-N8 | 107.6 |
| Br7-C6-N8 | 121.4 |
| C6-N8-N9 | 112.2 |
| N8-N9-C4 | 104.5 |

C#CCc1cc(C(N)=O)n[nH]1:

| bond | length (Å) |
| --- | --- |
| C1#C2 | 1.205 |
| C2-C3 | 1.462 |
| C3-C4 | 1.500 |
| C4:C5 | 1.377 |
| C5:C6 | 1.406 |
| C6-C7 | 1.483 |
| C7-N8 | 1.353 |
| C7=O9 | 1.218 |
| C6:N10 | 1.333 |
| N10:N11 | 1.338 |
| N11:C4 | 1.353 |

| angle | value (degrees) |
| --- | --- |
| C1-C2-C3 | 178.1 |
| C2-C3-C4 | 112.5 |
| C3-C4-C5 | 131.5 |
| C3-C4-N11 | 122.3 |
| C5-C4-N11 | 106.2 |
| C4-C5-C6 | 104.4 |
| C5-C6-C7 | 126.6 |
| C5-C6-N10 | 111.9 |
| C7-C6-N10 | 121.4 |
| C6-C7-N8 | 114.5 |
| C6-C7-O9 | 121.5 |
| N8-C7-O9 | 124.0 |
| C6-N10-N11 | 104.0 |
| N10-N11-C4 | 113.4 |